**Tautomers, calculated (isolated molecules, 298.15 K, ±1.9 to 4 kJ/mol)**

tautomer A: tautomer B | ΔH (A to B) (kJ/mol) | ΔG (A to B) (kJ/mol) | B at equilibrium (%)
CNCN(c1nc(C(C)(C)C)cc(OC)c1[N+](=O)[O-])C(N)C(C)=O: CNCN(C(=N)C(C)O)c1nc(C(C)(C)C)cc(OC)c1[N+](=O)[O-] | 11.3 | 8.7 | 3
CNCN(c1nc(C(C)(C)C)cc(OC)c1[N+](=O)[O-])C(N)C(C)=O: C=C(O)C(N)N(CNC)c1nc(C(C)(C)C)cc(OC)c1[N+](=O)[O-] | 65.0 | 64.7 | <1
CNCN(c1nc(C(C)(C)C)cc(OC)c1[N+](=O)[O-])C(N)C(C)=O: CNCN(C(N)=C(C)O)c1nc(C(C)(C)C)cc(OC)c1[N+](=O)[O-] | 26.2 | 24.5 | <1
NC12CCC([N+](=O)[O-])CCC1SC2: NC12CCC(=[N+]([O-])O)CCC1SC2 | 45.1 | 44.6 | <1
CCC=CC(=O)CC(F)(F)F: CC=CCC(=O)CC(F)(F)F | 5.7 | 5.0 | 12
CCC=CC(=O)CC(F)(F)F: CC=CCC(O)=CC(F)(F)F | 37.9 | 38.0 | <1
CCC=CC(=O)CC(F)(F)F: CCC=CC(O)=CC(F)(F)F | 30.3 | 30.9 | <1
CCC=CC(=O)CC(F)(F)F: CC=CC=C(O)CC(F)(F)F | 23.9 | 24.0 | <1
Nc1ccc2cn[nH]c2c1: Nc1ccc2c[nH]nc2c1 | 18.7 | 19.5 | <1
Nc1ccc2cn[nH]c2c1: N=c1ccc2c[nH][nH]c-2c1 | 157.1 | 157.8 | <1
Sc1ccc2cccc(Br)c2c1: S=C1C=Cc2cccc(Br)c2C1 | 64.7 | 65.1 | <1
NC(=O)C1CC(C=O)CCC1=O: NC(O)=C1CC(=CO)CCC1=O | 46.0 | 48.3 | <1
NC(=O)C1CC(C=O)CCC1=O: NC(O)=C1CC(C=O)CC=C1O | 105.6 | 109.5 | <1
NC(=O)C1CC(C=O)CCC1=O: NC(=O)C1=C(O)CCC(C=O)C1 | -7.5 | -4.4 | 85
NC(=O)C1CC(C=O)CCC1=O: N=C(O)C1CC(=CO)CCC1=O | 85.4 | 87.8 | <1